Bond dissociation enthalpies (computed, gas phase, 298.15 K, from a machine-learned potential, ±0.02 eV):

CS(=O)C=CC=CC=O:

| bond | radicals formed | bond dissociation enthalpy (eV) |
| --- | --- | --- |
| C-C | [CH]=CS(C)=O + [CH]=CC=O | 5.088 |
| C-H | CS(=O)C=CC=[C]C=O + [H] (hydrogen atom) | 4.851 |
| C-H | CS(=O)[C]=CC=CC=O + [H] (hydrogen atom) | 4.772 |
| C-H | [CH2]S(=O)C=CC=CC=O + [H] (hydrogen atom) | 4.440 |
| C-H | CS(=O)C=C[C]=CC=O + [H] (hydrogen atom) | 4.403 |
| C-H | CS(=O)C=[C]C=CC=O + [H] (hydrogen atom) | 4.350 |
| C-C | [CH]=CC=CS(C)=O + [CH]=O (formyl radical) | 4.267 |
| C-H | CS(=O)C=CC=C[C]=O + [H] (hydrogen atom) | 3.923 |
| C-S | C[S]=O + [CH]=CC=CC=O | 2.818 |
| C-S | [CH3] (methyl radical) + O=CC=CC=C[S]=O | 2.141 |

COC(=O)N1CCC(C(C)(C)C)CC1:

| bond | radicals formed | bond dissociation enthalpy (eV) |
| --- | --- | --- |
| C-H | [CH2]C(C)(C)C1CCN(C(=O)OC)CC1 + [H] (hydrogen atom) | 4.405 |
| C-H | COC(=O)N1C[CH]C(C(C)(C)C)CC1 + [H] (hydrogen atom) | 4.331 |
| C-H | [CH2]OC(=O)N1CCC(C(C)(C)C)CC1 + [H] (hydrogen atom) | 4.293 |
| C-N | CO[C]=O + CC(C)(C)C1CC[N]CC1 | 4.228 |
| C-O | C[O] (methoxy radical) + CC(C)(C)C1CCN([C]=O)CC1 | 4.226 |
| C-H | COC(=O)N1CC[C](C(C)(C)C)CC1 + [H] (hydrogen atom) | 4.225 |
| C-H | COC(=O)N1[CH]CC(C(C)(C)C)CC1 + [H] (hydrogen atom) | 4.056 |
| C-C | COC(=O)N1CCC([C](C)C)CC1 + [CH3] (methyl radical) | 3.717 |
| C-O | [CH3] (methyl radical) + CC(C)(C)C1CCN(C([O])=O)CC1 | 3.669 |
| C-C | COC(=O)N1CC[CH]CC1 + C[C](C)C (tert-butyl radical) | 3.621 |